# Electron affinities of radicals, calculated (isolated molecules, 298.15 K, from a machine-learned potential, ±0.6 kcal/mol)

radical,anion,electron affinity (kcal/mol)
C1CC2CO[N]C2CS1,C1CC2CO[N-]C2CS1,14.7
[CH2]S(=O)(=O)c1ccc(C(=O)O)nn1,[CH2-]S(=O)(=O)c1ccc(C(=O)O)nn1,70.4
CS(=O)(=O)c1ccc(C([O])=O)nn1,CS(=O)(=O)c1ccc(C(=O)[O-])nn1,98.0